Calculated effects of one substituent (gas phase, 298.15 K, from a machine-learned potential, ±0.5 kcal/mol)

**Bond dissociation enthalpy**

substituent,molecule,product,bond dissociation enthalpy (kcal/mol)
vinyl,C=CC(C=O)Cc1ccccc1,C=C[CH]Cc1ccccc1 + [CH]=O,68.4
2-thienyl,O=CC(Cc1ccccc1)c1cccs1,[CH]=O + [CH](Cc1ccccc1)c1cccs1,68.4
4-fluorophenyl,O=CC(Cc1ccccc1)c1ccc(F)cc1,[CH]=O + Fc1ccc([CH]Cc2ccccc2)cc1,72.2
tert-butyl,CC(C)(C)C(C=O)Cc1ccccc1,CC(C)(C)[CH]Cc1ccccc1 + [CH]=O,81.4
cyanomethyl,N#CCC(C=O)Cc1ccccc1,N#CC[CH]Cc1ccccc1 + [CH]=O,83.2
methoxymethyl,COCC(C=O)Cc1ccccc1,COC[CH]Cc1ccccc1 + [CH]=O,83.6
H,O=CCCc1ccccc1,[CH]=O + [CH2]Cc1ccccc1,84.2

**Deprotonation enthalpy**

substituent,molecule,product,deprotonation enthalpy (kcal/mol)
carboxy,O=C(O)NC(=O)O,O=C(O)[N-]C(=O)O,333.6
formyl,O=CNC(=O)O,O=C[N-]C(=O)O,335.6
acetyl,CC(=O)NC(=O)O,CC(=O)[N-]C(=O)O,338.0
2-thienyl,O=C(O)Nc1cccs1,O=C(O)[N-]c1cccs1,339.7
mercapto,O=C(O)NS,O=C(O)[N-]S,344.4
4-methoxyphenyl,COc1ccc(NC(=O)O)cc1,COc1ccc([N-]C(=O)O)cc1,346.4
vinyl,C=CNC(=O)O,C=C[N-]C(=O)O,348.7
ethyl,CCNC(=O)O,CC[N-]C(=O)O,358.9